**Reaction energies (computed, isolated molecules, 298.15 K, ±1.7 to 5 kJ/mol)**

| reaction | ΔH (kJ/mol) | ΔG (kJ/mol) |
| --- | --- | --- |
| SC1CCCC(Cl)N1 + chlorine, ClCl ⇌ SC1CCCC(Cl)(Cl)N1 + hydrogen chloride, Cl | -116 | -113 |
| SC1CCCC(Cl)N1 + water, O ⇌ OC1CCCC(S)N1 + hydrogen chloride, Cl | 22 | 26 |
| SC1CCCC(Cl)N1 + chlorine, ClCl ⇌ SC1CCC(Cl)C(Cl)N1 + hydrogen chloride, Cl | -118 | -115 |
| SC1CCCC(Cl)N1 ⇌ SC1CCC=CN1 + hydrogen chloride, Cl | 65 | 19 |
| C=CC=CC(=O)C#N + hydrogen chloride, Cl ⇌ C=CCC(Cl)C(=O)C#N | -16 | 28 |
| C=CC=CC(=O)C#N + hydrogen bromide, Br ⇌ N#CC(=O)C=CCCBr | -50 | -5 |
| C=CC=CC(=O)C#N + hydrogen bromide, Br ⇌ C=CCC(Br)C(=O)C#N | -27 | 17 |
| C=CC=CC(=O)C#N + 1,3-butadiene, C=CC=C ⇌ C=CC1CC=CCC1C(=O)C#N | -138 | -77 |
| O=c1cc(-c2ccncc2)[nH]c(=O)[nH]1 + nitric acid, O[N+](=O)[O-] ⇌ O=c1cc(-c2ccncc2[N+](=O)[O-])[nH]c(=O)[nH]1 + water, O | -91 | -85 |
| O=c1cc(-c2ccncc2)[nH]c(=O)[nH]1 + chlorine, ClCl ⇌ O=c1cc(-c2ccnc(Cl)c2)[nH]c(=O)[nH]1 + hydrogen chloride, Cl | -125 | -122 |
| O=c1cc(-c2ccncc2)[nH]c(=O)[nH]1 + chlorine, ClCl ⇌ O=c1[nH]c(-c2ccncc2)c(Cl)c(=O)[nH]1 + hydrogen chloride, Cl | -97 | -95 |
| O=c1cc(-c2ccncc2)[nH]c(=O)[nH]1 + nitric acid, O[N+](=O)[O-] ⇌ O=c1[nH]c(-c2ccncc2)c([N+](=O)[O-])c(=O)[nH]1 + water, O | -78 | -73 |
| O=C(S)C=CC(O)Oc1ccccc1 + bromine, BrBr ⇌ O=C(S)C(Br)C(Br)C(O)Oc1ccccc1 | -101 | -47 |
| O=C(S)C=CC(O)Oc1ccccc1 + chlorine, ClCl ⇌ O=C(S)C=CC(O)(Cl)Oc1ccccc1 + hydrogen chloride, Cl | -127 | -123 |
| O=C(S)C=CC(O)Oc1ccccc1 + methane, C ⇌ CC=CC(O)Oc1ccccc1 + O=CS | 38 | 28 |
| O=C(S)C=CC(O)Oc1ccccc1 + hydrogen, [H][H] ⇌ O=C(S)CCC(O)Oc1ccccc1 | -129 | -92 |
| CSCCC(CN)CS + chlorine, ClCl ⇌ CSC(Cl)CC(CN)CS + hydrogen chloride, Cl | -127 | -122 |
| CSCCC(CN)CS + hydrogen peroxide, OO ⇌ CS(=O)CCC(CN)CS + water, O | -219 | -213 |
| CSCCC(CN)CS + chlorine, ClCl ⇌ NCC(CS)CCSCCl + hydrogen chloride, Cl | -117 | -112 |
| CSCCC(CN)CS + methane, C ⇌ CC(CN)CS + CCSC | 9 | -2 |
| Cc1cc([N+](=O)[O-])n[nH]1 + nitric acid, O[N+](=O)[O-] ⇌ Cc1[nH]nc([N+](=O)[O-])c1[N+](=O)[O-] + water, O | -84 | -76 |
| Cc1cc([N+](=O)[O-])n[nH]1 + chlorine, ClCl ⇌ O=[N+]([O-])c1cc(CCl)[nH]n1 + hydrogen chloride, Cl | -104 | -100 |
| Cc1cc([N+](=O)[O-])n[nH]1 + 3 hydrogen, [H][H] ⇌ Cc1cc(N)n[nH]1 + 2 water, O | -473 | -460 |
| Cc1cc([N+](=O)[O-])n[nH]1 + chlorine, ClCl ⇌ Cc1[nH]nc([N+](=O)[O-])c1Cl + hydrogen chloride, Cl | -95 | -93 |
| CC(=O)c1ccc2nc(Br)[nH]c2c1 + chlorine, ClCl ⇌ CC(=O)c1cc(Cl)c2nc(Br)[nH]c2c1 + hydrogen chloride, Cl | -115 | -113 |
| CC(=O)c1ccc2nc(Br)[nH]c2c1 + nitric acid, O[N+](=O)[O-] ⇌ CC(=O)c1cc([N+](=O)[O-])c2nc(Br)[nH]c2c1 + water, O | -103 | -97 |
| CC(=O)c1ccc2nc(Br)[nH]c2c1 + hydrogen chloride, Cl ⇌ CC(=O)c1ccc2nc(Cl)[nH]c2c1 + hydrogen bromide, Br | 3 | 3 |
| CC(=O)c1ccc2nc(Br)[nH]c2c1 + methanol, CO ⇌ COC(C)(O)c1ccc2nc(Br)[nH]c2c1 | -29 | 27 |
| N#CC(N)(CC=O)c1ccc([N+](=O)[O-])cc1 + water, O ⇌ N#CC(N)(CC(O)O)c1ccc([N+](=O)[O-])cc1 | -34 | 14 |
| N#CC(N)(CC=O)c1ccc([N+](=O)[O-])cc1 + hydrogen, [H][H] ⇌ N#CC(N)(CCO)c1ccc([N+](=O)[O-])cc1 | -80 | -43 |
| N#CC(N)(CC=O)c1ccc([N+](=O)[O-])cc1 + nitric acid, O[N+](=O)[O-] ⇌ N#CC(N)(CC=O)c1ccc([N+](=O)[O-])c([N+](=O)[O-])c1 + water, O | -77 | -70 |
| N#CC(N)(CC=O)c1ccc([N+](=O)[O-])cc1 + methylamine, CN ⇌ CN=CCC(N)(C#N)c1ccc([N+](=O)[O-])cc1 + water, O | -30 | -23 |
| Cc1ccc(-c2cccc(OP(=O)(O)O)c2)cc1 + chlorine, ClCl ⇌ O=P(O)(O)Oc1cccc(-c2ccc(CCl)cc2)c1 + hydrogen chloride, Cl | -114 | -108 |
| Cc1ccc(-c2cccc(OP(=O)(O)O)c2)cc1 + nitric acid, O[N+](=O)[O-] ⇌ Cc1ccc(-c2cccc(OP(=O)(O)O)c2)c([N+](=O)[O-])c1 + water, O | -114 | -103 |
| Cc1ccc(-c2cccc(OP(=O)(O)O)c2)cc1 + chlorine, ClCl ⇌ Cc1ccc(-c2cccc(OP(=O)(O)O)c2)cc1Cl + hydrogen chloride, Cl | -126 | -119 |
| Cc1ccc(-c2cccc(OP(=O)(O)O)c2)cc1 + water, O ⇌ Cc1ccc(-c2cccc(O)c2)cc1 + phosphoric acid, O=P(O)(O)O | -2 | -8 |
| O=S(=O)(O)OC=CCC(F)(F)F + hydrogen chloride, Cl ⇌ O=S(=O)(O)OC(Cl)CCC(F)(F)F | -62 | -17 |
| O=S(=O)(O)OC=CCC(F)(F)F + chlorine, ClCl ⇌ O=S(=O)(O)OC=CC(Cl)C(F)(F)F + hydrogen chloride, Cl | -96 | -94 |
| O=S(=O)(O)OC=CCC(F)(F)F + hydrogen bromide, Br ⇌ O=S(=O)(O)OCC(Br)CC(F)(F)F | -58 | -12 |
| O=S(=O)(O)OC=CCC(F)(F)F + water, O ⇌ O=S(=O)(O)OC(O)CCC(F)(F)F | -85 | -36 |
| CS(=O)(=O)CC(=O)C(O)CCl ⇌ CS(=O)(=O)CC(=O)C=CCl + water, O | 52 | 1 |
| CS(=O)(=O)CC(=O)C(O)CCl + methanol, CO ⇌ COC(O)(CS(C)(=O)=O)C(O)CCl | -33 | 25 |
| CS(=O)(=O)CC(=O)C(O)CCl + methane, C ⇌ CCS(C)(=O)=O + O=CC(O)CCl | 37 | 24 |
| CS(=O)(=O)CC(=O)C(O)CCl + chlorine, ClCl ⇌ O=C(CS(=O)(=O)CCl)C(O)CCl + hydrogen chloride, Cl | -83 | -81 |
| C=NCOC + chlorine, ClCl ⇌ C=NCOCCl + hydrogen chloride, Cl | -133 | -131 |
| C=NCOC + hydrogen, [H][H] ⇌ CNCOC | -108 | -73 |
| C=NCOC + chlorine, ClCl ⇌ C=NC(Cl)OC + hydrogen chloride, Cl | -135 | -134 |